## Enthalpies of homolysis, computed (isolated molecules, 298.15 K, from a machine-learned potential, ±1.9 kJ/mol)

### C=CC(=O)OCCF

{"bond": "C-O", "radicals_formed": "C=CC([O])=O + [CH2]CF", "enthalpy_of_homolysis_kj_per_mol": 375}
{"bond": "C-C", "radicals_formed": "[CH2]OC(=O)C=C + [CH2]F", "enthalpy_of_homolysis_kj_per_mol": 378}
{"bond": "C-H", "radicals_formed": "C=CC(=O)O[CH]CF + [H]", "enthalpy_of_homolysis_kj_per_mol": 408}
{"bond": "C-H", "radicals_formed": "C=CC(=O)OC[CH]F + [H]", "enthalpy_of_homolysis_kj_per_mol": 416}
{"bond": "C-O", "radicals_formed": "C=C[C]=O + [O]CCF", "enthalpy_of_homolysis_kj_per_mol": 419}
{"bond": "C-C", "radicals_formed": "[CH]=C + O=[C]OCCF", "enthalpy_of_homolysis_kj_per_mol": 442}
{"bond": "C-H", "radicals_formed": "C=[C]C(=O)OCCF + [H]", "enthalpy_of_homolysis_kj_per_mol": 471}
{"bond": "C-F", "radicals_formed": "[CH2]COC(=O)C=C + [F]", "enthalpy_of_homolysis_kj_per_mol": 472}
{"bond": "C-H", "radicals_formed": "[CH]=CC(=O)OCCF + [H]", "enthalpy_of_homolysis_kj_per_mol": 472}

### C=CC(=O)OCCO

{"bond": "C-C", "radicals_formed": "[CH2]OC(=O)C=C + [CH2]O", "enthalpy_of_homolysis_kj_per_mol": 364}
{"bond": "C-O", "radicals_formed": "C=CC([O])=O + [CH2]CO", "enthalpy_of_homolysis_kj_per_mol": 380}
{"bond": "C-H", "radicals_formed": "C=CC(=O)OC[CH]O + [H]", "enthalpy_of_homolysis_kj_per_mol": 382}
{"bond": "C-O", "radicals_formed": "[CH2]COC(=O)C=C + [OH]", "enthalpy_of_homolysis_kj_per_mol": 401}
{"bond": "C-H", "radicals_formed": "C=CC(=O)O[CH]CO + [H]", "enthalpy_of_homolysis_kj_per_mol": 415}
{"bond": "C-O", "radicals_formed": "C=C[C]=O + [O]CCO", "enthalpy_of_homolysis_kj_per_mol": 417}
{"bond": "C-C", "radicals_formed": "[CH]=C + O=[C]OCCO", "enthalpy_of_homolysis_kj_per_mol": 440}
{"bond": "O-H", "radicals_formed": "C=CC(=O)OCC[O] + [H]", "enthalpy_of_homolysis_kj_per_mol": 447}
{"bond": "C-H", "radicals_formed": "C=[C]C(=O)OCCO + [H]", "enthalpy_of_homolysis_kj_per_mol": 470}
{"bond": "C-H", "radicals_formed": "[CH]=CC(=O)OCCO + [H]", "enthalpy_of_homolysis_kj_per_mol": 471}

### C=CC(=O)OCCl

{"bond": "C-Cl", "radicals_formed": "[CH2]OC(=O)C=C + [Cl]", "enthalpy_of_homolysis_kj_per_mol": 343}
{"bond": "C-O", "radicals_formed": "C=CC([O])=O + [CH2]Cl", "enthalpy_of_homolysis_kj_per_mol": 362}
{"bond": "C-O", "radicals_formed": "C=C[C]=O + [O]CCl", "enthalpy_of_homolysis_kj_per_mol": 402}
{"bond": "C-H", "radicals_formed": "C=CC(=O)O[CH]Cl + [H]", "enthalpy_of_homolysis_kj_per_mol": 411}
{"bond": "C-C", "radicals_formed": "[CH]=C + O=[C]OCCl", "enthalpy_of_homolysis_kj_per_mol": 442}
{"bond": "C-H", "radicals_formed": "C=[C]C(=O)OCCl + [H]", "enthalpy_of_homolysis_kj_per_mol": 472}
{"bond": "C-H", "radicals_formed": "[CH]=CC(=O)OCCl + [H]", "enthalpy_of_homolysis_kj_per_mol": 472}